Bond strengths, calculated (gas phase, 298.15 K, some bonds left out, ±0.5 kcal/mol)

C=CCCCOO:

| bond | radicals formed | bond dissociation enthalpy (kcal/mol) |
| --- | --- | --- |
| C-C | [CH]=C (vinyl radical) + [CH2]CCOO | 100.1 |
| C-C | [CH2]C=C (allyl radical) + [CH2]COO | 75.4 |
| C-O | [CH2]CCC=C + [O]O | 70.3 |
| O-O | C=CCCC[O] + [OH] (hydroxyl radical) | 43.7 |
| C-H | [CH]=CCCCOO + [H] (hydrogen atom) | 111.0 |
| C-H | C=[C]CCCOO + [H] (hydrogen atom) | 107.5 |
| C-H | C=C[CH]CCOO + [H] (hydrogen atom) | 85.2 |
| C-H | C=CC[CH]COO + [H] (hydrogen atom) | 99.7 |
| O-H | C=CCCCO[O] + [H] (hydrogen atom) | 84.6 |

CC(=O)OC1CC(=O)N(C(C)C)C1:

| bond | radicals formed | bond dissociation enthalpy (kcal/mol) |
| --- | --- | --- |
| C-C | [CH3] (methyl radical) + CC(C)N1CC(O[C]=O)CC1=O | 94.9 |
| C-O | C[C]=O (acetyl radical) + CC(C)N1CC([O])CC1=O | 100.8 |
| C-O | CC([O])=O + CC(C)N1C[CH]CC1=O | 88.6 |
| C-N | CC(=O)OC1C[N]C(=O)C1 + C[CH]C (isopropyl radical) | 94.9 |
| C-C | C[CH]N1CC(OC(C)=O)CC1=O + [CH3] (methyl radical) | 83.2 |
| C-H | [CH2]C(=O)OC1CC(=O)N(C(C)C)C1 + [H] (hydrogen atom) | 98.5 |
| C-H | CC(=O)O[C]1CC(=O)N(C(C)C)C1 + [H] (hydrogen atom) | 99.2 |
| C-H | CC(=O)OC1[CH]C(=O)N(C(C)C)C1 + [H] (hydrogen atom) | 97.3 |
| C-H | C[C](C)N1CC(OC(C)=O)CC1=O + [H] (hydrogen atom) | 94.9 |
| C-H | [CH2]C(C)N1CC(OC(C)=O)CC1=O + [H] (hydrogen atom) | 102.1 |
| C-H | CC(=O)OC1[CH]N(C(C)C)C(=O)C1 + [H] (hydrogen atom) | 91.4 |

C=CC(SC=CCC(=O)O)C1CC1:

| bond | radicals formed | bond dissociation enthalpy (kcal/mol) |
| --- | --- | --- |
| C-C | [CH]=C (vinyl radical) + O=C(O)CC=CS[CH]C1CC1 | 93.9 |
| C-S | C=C[CH]C1CC1 + O=C(O)CC=C[S] | 51.8 |
| C-S | C=CC([S])C1CC1 + [CH]=CCC(=O)O | 87.7 |
| C-C | [CH]=CSC(C=C)C1CC1 + [CH2]C(=O)O | 97.2 |
| C-C | [CH2]C=CSC(C=C)C1CC1 + O=[C]O | 75.3 |
| C-O | C=CC(SC=CC[C]=O)C1CC1 + [OH] (hydroxyl radical) | 109.3 |
| C-C | C=C[CH]SC=CCC(=O)O + [CH]1CC1 | 81.0 |
| C-H | [CH]=CC(SC=CCC(=O)O)C1CC1 + [H] (hydrogen atom) | 111.5 |
| C-H | C=[C]C(SC=CCC(=O)O)C1CC1 + [H] (hydrogen atom) | 109.0 |
| C-H | C=C[C](SC=CCC(=O)O)C1CC1 + [H] (hydrogen atom) | 81.9 |
| C-H | C=CC(S[C]=CCC(=O)O)C1CC1 + [H] (hydrogen atom) | 103.3 |
| C-H | C=CC(SC=[C]CC(=O)O)C1CC1 + [H] (hydrogen atom) | 108.5 |
| C-H | C=CC(SC=C[CH]C(=O)O)C1CC1 + [H] (hydrogen atom) | 78.7 |
| O-H | C=CC(SC=CCC([O])=O)C1CC1 + [H] (hydrogen atom) | 109.1 |
| C-H | C=CC(SC=CCC(=O)O)[C]1CC1 + [H] (hydrogen atom) | 106.2 |
| C-H | C=CC(SC=CCC(=O)O)C1[CH]C1 + [H] (hydrogen atom) | 109.2 |

N#CC=CC(N)O:

| bond | radicals formed | bond dissociation enthalpy (kcal/mol) |
| --- | --- | --- |
| C-C | [C]#N + [CH]=CC(N)O | 132.9 |
| C-C | [CH]=CC#N + N[CH]O | 100.0 |
| C-N | N#CC=C[CH]O + [NH2] (amino radical) | 69.4 |
| C-O | N#CC=C[CH]N + [OH] (hydroxyl radical) | 71.4 |
| C-H | N#C[C]=CC(N)O + [H] (hydrogen atom) | 107.1 |
| C-H | N#CC=[C]C(N)O + [H] (hydrogen atom) | 112.2 |
| C-H | N#CC=C[C](N)O + [H] (hydrogen atom) | 73.4 |
| N-H | N#CC=CC([NH])O + [H] (hydrogen atom) | 102.9 |
| O-H | N#CC=CC(N)[O] + [H] (hydrogen atom) | 106.6 |

CC(=O)NCC(=O)C=CO:

| bond | radicals formed | bond dissociation enthalpy (kcal/mol) |
| --- | --- | --- |
| C-C | [CH3] (methyl radical) + O=[C]NCC(=O)C=CO | 89.2 |
| C-N | C[C]=O (acetyl radical) + [NH]CC(=O)C=CO | 97.3 |
| C-N | CC([NH])=O + [CH2]C(=O)C=CO | 90.6 |
| C-C | [CH2]NC(C)=O + O=[C]C=CO | 82.8 |
| C-C | CC(=O)NC[C]=O + [CH]=CO | 109.9 |
| C-O | [CH]=CC(=O)CNC(C)=O + [OH] (hydroxyl radical) | 119.7 |
| C-H | [CH2]C(=O)NCC(=O)C=CO + [H] (hydrogen atom) | 98.5 |
| N-H | CC(=O)[N]CC(=O)C=CO + [H] (hydrogen atom) | 108.9 |
| C-H | CC(=O)N[CH]C(=O)C=CO + [H] (hydrogen atom) | 80.0 |
| C-H | CC(=O)NCC(=O)[C]=CO + [H] (hydrogen atom) | 116.9 |
| O-H | CC(=O)NCC(=O)C=C[O] + [H] (hydrogen atom) | 94.9 |

O=S(=O)(Nc1cccc2ncsc12)c1ccccc1:

| bond | radicals formed | bond dissociation enthalpy (kcal/mol) |
| --- | --- | --- |
| N-S | O=[S](=O)c1ccccc1 + [NH]c1cccc2ncsc12 | 60.0 |
| C-N | [NH]S(=O)(=O)c1ccccc1 + [c]1cccc2ncsc12 | 105.6 |
| C-S | O=[S](=O)Nc1cccc2ncsc12 + [c]1ccccc1 (phenyl radical) | 87.0 |
| N-H | O=S(=O)([N]c1cccc2ncsc12)c1ccccc1 + [H] (hydrogen atom) | 91.6 |
| C-H | O=S(=O)(Nc1[c]ccc2ncsc12)c1ccccc1 + [H] (hydrogen atom) | 115.2 |
| C-H | O=S(=O)(Nc1c[c]cc2ncsc12)c1ccccc1 + [H] (hydrogen atom) | 113.6 |
| C-H | O=S(=O)(Nc1cc[c]c2ncsc12)c1ccccc1 + [H] (hydrogen atom) | 115.1 |
| C-H | O=S(=O)(Nc1cccc2n[c]sc12)c1ccccc1 + [H] (hydrogen atom) | 110.8 |
| C-H | O=S(=O)(Nc1cccc2ncsc12)c1[c]cccc1 + [H] (hydrogen atom) | 114.6 |
| C-H | O=S(=O)(Nc1cccc2ncsc12)c1c[c]ccc1 + [H] (hydrogen atom) | 113.2 |
| C-H | O=S(=O)(Nc1cccc2ncsc12)c1cc[c]cc1 + [H] (hydrogen atom) | 113.1 |